**Computed reaction enthalpies from bond strengths (isolated molecules, 298.15 K, bond dissociation enthalpies in kcal/mol, ±0.5 kcal/mol)**

FC(F)c1cncs1 + ClCl (chlorine) -> FC(F)(Cl)c1cncs1 + Cl (hydrogen chloride)
Broken: C-H in FC(F)c1cncs1 94.0, Cl-Cl in ClCl (chlorine) 57.8
Formed: C-Cl in FC(F)(Cl)c1cncs1 76.8, H-Cl in Cl (hydrogen chloride) 103.0
ΔH = 151.8 - 179.8 = -28.0 kcal/mol

Fc1ccc(-c2cncs2)cc1 + ClCl (chlorine) -> Fc1ccc(-c2scnc2Cl)cc1 + Cl (hydrogen chloride)
Broken: C-H in Fc1ccc(-c2cncs2)cc1 113.9, Cl-Cl in ClCl (chlorine) 57.8
Formed: C-Cl in Fc1ccc(-c2scnc2Cl)cc1 96.1, H-Cl in Cl (hydrogen chloride) 103.0
ΔH = 171.7 - 199.1 = -27.4 kcal/mol

N#CCc1cncs1 + Cl (hydrogen chloride) -> N#CC(Cl)c1cncs1 + [H][H] (hydrogen)
Broken: C-H in N#CCc1cncs1 80.6, Cl-H in Cl (hydrogen chloride) 103.0
Formed: C-Cl in N#CC(Cl)c1cncs1 57.8, H-H in [H][H] (hydrogen) 104.1
ΔH = 183.6 - 161.9 = 21.7 kcal/mol

O=C(O)Cc1cncs1 + S (hydrogen sulfide) -> Sc1cncs1 + CC(=O)O (acetic acid)
Broken: C-C in O=C(O)Cc1cncs1 103.4, S-H in S (hydrogen sulfide) 90.9
Formed: C-S in Sc1cncs1 92.3, C-H in CC(=O)O (acetic acid) 98.6
ΔH = 194.3 - 190.9 = 3.4 kcal/mol

O=Cc1cncs1 + CCl (chloromethane) -> C (methane) + O=Cc1scnc1Cl
Broken: H-C in O=Cc1cncs1 114.4, C-Cl in CCl (chloromethane) 83.6
Formed: H-C in C (methane) 104.7, C-Cl in O=Cc1scnc1Cl 96.6
ΔH = 198.0 - 201.3 = -3.3 kcal/mol